# Calculated proton affinities (isolated molecules, 298.15 K, ±2 kJ/mol)

## CC(=O)OC=CC1CC1C(=O)O

ion formed: atom; proton affinity (kJ/mol)
- CC(=O)OC=CC1CC1C(O)=[OH+]: O; 872
- CC(=[OH+])OC=CC1CC1C(=O)O: O; 823

## CC(C)C1CC1C=CC#N

- CC(C)C1CC1C=CC#[NH+]: N; 831